Calculated geometry (gas phase, Å, at the energy minimum)

O=C(N[C@H]1CCCc2sccc21)[C@H]1O[C@@H]1CCC1CCCCC1, C19H27NO2S

Rotational constants (GHz): 0.690, 0.068, 0.065

50
O=C(N[C@H]1CCCc2sccc21)[C@H]1O[C@@H]1CCC1CCCCC1
O -1.07 0.90 -2.76
C -0.15 0.41 -2.12
N 1.14 0.42 -2.49
C 1.58 1.08 -3.71
C 1.75 2.58 -3.51
C 2.44 3.21 -4.72
C 3.87 2.70 -4.85
C 3.87 1.21 -4.72
S 5.19 0.21 -5.22
C 4.38 -1.22 -4.73
C 3.15 -0.95 -4.21
C 2.86 0.45 -4.20
C -0.41 -0.24 -0.79
O 0.71 -0.87 -0.15
C 0.17 0.33 0.43
C -0.46 0.20 1.79
C -1.47 -0.93 1.93
C -1.84 -1.25 3.37
C -2.46 -0.06 4.10
C -2.86 -0.42 5.53
C -3.80 -1.62 5.57
C -3.17 -2.81 4.85
C -2.78 -2.45 3.43
H 1.81 -0.03 -1.89
H 0.78 0.91 -4.45
H 2.36 2.74 -2.62
H 0.77 3.02 -3.33
H 2.44 4.30 -4.62
H 1.88 2.97 -5.62
H 4.49 3.14 -4.07
H 4.30 3.00 -5.81
H 4.85 -2.18 -4.85
H 2.47 -1.71 -3.85
H -1.35 -0.78 -0.74
H 0.82 1.19 0.29
H -0.92 1.17 2.03
H 0.35 0.06 2.51
H -2.39 -0.67 1.38
H -1.06 -1.82 1.46
H -0.91 -1.52 3.90
H -1.78 0.79 4.11
H -3.35 0.26 3.54
H -3.32 0.45 6.01
H -1.96 -0.65 6.10
H -4.74 -1.35 5.07
H -4.05 -1.87 6.60
H -2.28 -3.13 5.40
H -3.86 -3.66 4.85
H -2.31 -3.31 2.93
H -3.68 -2.21 2.85

O=C(N[C@H]1CCN1)N[C@@]1(C(=O)O)CNC[C@H]1C(=O)O, C10H16N4O5

Rotational constants (GHz): 0.526, 0.345, 0.275

35
O=C(N[C@H]1CCN1)N[C@@]1(C(=O)O)CNC[C@H]1C(=O)O
O -1.66 1.52 -1.71
C -0.62 0.89 -1.59
N 0.38 0.95 -2.55
C 1.78 0.82 -2.29
C 2.49 1.57 -1.14
C 3.28 0.26 -0.93
N 2.20 -0.45 -1.67
N -0.38 0.06 -0.54
C -1.28 0.09 0.59
C -1.29 1.43 1.31
O -2.09 1.70 2.17
O -0.31 2.28 0.95
C -2.75 -0.27 0.17
N -3.25 -1.28 1.09
C -2.07 -2.06 1.42
C -0.96 -1.02 1.64
C 0.45 -1.52 1.68
O 1.44 -0.86 1.49
O 0.51 -2.82 2.02
H 0.13 1.61 -3.27
H 2.29 1.01 -3.24
H 3.05 2.47 -1.41
H 1.81 1.77 -0.32
H 3.42 -0.08 0.09
H 4.23 0.27 -1.46
H 2.49 -1.18 -2.31
H 0.55 -0.33 -0.46
H -0.45 3.08 1.47
H -3.39 0.60 0.14
H -2.68 -0.70 -0.83
H -3.58 -0.82 1.93
H -2.23 -2.69 2.30
H -1.82 -2.71 0.58
H -1.13 -0.58 2.62
H 1.45 -3.04 2.07

O=C(N[C@H]1CCN1)N[C@@]1(C(=O)O)CNC[C@@H]1C(=O)O, C10H16N4O5

Rotational constants (GHz): 0.665, 0.271, 0.253

35
O=C(N[C@H]1CCN1)N[C@@]1(C(=O)O)CNC[C@@H]1C(=O)O
O 2.14 -1.10 0.21
C 1.58 -0.06 -0.13
N 2.32 0.96 -0.66
C 1.86 2.20 -1.22
C 0.97 2.24 -2.48
C 0.23 3.39 -1.77
N 0.79 2.90 -0.49
N 0.24 0.16 -0.04
C -0.57 -0.66 0.84
C -0.22 -0.34 2.30
O 0.42 0.63 2.58
O -0.76 -1.10 3.26
C -2.06 -0.25 0.61
N -2.59 -1.13 -0.43
C -2.01 -2.42 -0.07
C -0.56 -2.15 0.37
C -0.04 -3.13 1.40
O -0.79 -3.75 2.13
O 1.27 -3.24 1.49
H 3.31 0.77 -0.67
H 2.75 2.82 -1.36
H 1.46 2.45 -3.42
H 0.36 1.34 -2.56
H 0.62 4.37 -2.07
H -0.86 3.40 -1.81
H 1.08 3.58 0.19
H 0.03 1.16 0.00
H -1.10 -1.95 2.93
H -2.63 -0.43 1.53
H -2.16 0.80 0.35
H -2.21 -0.83 -1.32
H -2.07 -3.12 -0.90
H -2.57 -2.84 0.76
H 0.10 -2.19 -0.50
H 1.68 -2.52 0.96

O=C(N[C@H]1CCN1)c1cccc2ccccc12, C14H14N2O

Rotational constants (GHz): 1.063, 0.250, 0.214

31
O=C(N[C@H]1CCN1)c1cccc2ccccc12
O -1.31 1.35 -0.65
C -0.70 0.29 -0.60
N -0.11 -0.26 -1.70
C -0.19 0.34 -3.00
C 1.01 1.15 -3.54
C 0.79 0.37 -4.85
N 0.02 -0.63 -4.08
C -0.55 -0.52 0.66
C -0.76 -1.88 0.60
C -0.68 -2.67 1.77
C -0.38 -2.09 2.97
C -0.15 -0.69 3.06
C 0.19 -0.09 4.30
C 0.42 1.26 4.39
C 0.32 2.06 3.23
C -0.01 1.51 2.02
C -0.25 0.12 1.90
H 0.49 -1.06 -1.60
H -1.12 0.90 -3.04
H 1.93 0.87 -3.04
H 0.90 2.23 -3.56
H 0.18 0.93 -5.56
H 1.66 -0.03 -5.36
H -0.83 -0.98 -4.51
H -1.01 -2.34 -0.34
H -0.87 -3.73 1.70
H -0.32 -2.68 3.87
H 0.26 -0.72 5.18
H 0.68 1.70 5.33
H 0.49 3.13 3.31
H -0.11 2.14 1.14

O=C(N[C@H]1CCN1)c1ccccc1, C10H12N2O

Rotational constants (GHz): 2.320, 0.369, 0.337

25
O=C(N[C@H]1CCN1)c1ccccc1
O -2.00 -0.45 0.54
C -0.93 -0.15 0.03
N 0.27 -0.52 0.56
C 0.37 -1.17 1.83
C 1.51 -2.16 2.07
C 1.62 -1.52 3.46
N 0.91 -0.34 2.93
C -0.87 0.63 -1.24
C -1.99 1.39 -1.58
C -2.00 2.14 -2.75
C -0.90 2.13 -3.59
C 0.22 1.36 -3.27
C 0.23 0.61 -2.10
H 1.09 -0.03 0.24
H -0.61 -1.59 2.04
H 2.38 -1.93 1.45
H 1.28 -3.22 2.00
H 1.05 -2.08 4.21
H 2.62 -1.31 3.85
H 0.22 0.08 3.53
H -2.84 1.37 -0.92
H -2.87 2.73 -3.00
H -0.91 2.71 -4.51
H 1.07 1.33 -3.93
H 1.09 -0.00 -1.87

O=C(N[C@H]1CCN[C@H](C(F)F)C1)N[C@H]1CNCCC[C@H]2CNS[C@H]21, C15H27F2N5OS

Rotational constants (GHz): 0.445, 0.090, 0.081

51
O=C(N[C@H]1CCN[C@H](C(F)F)C1)N[C@H]1CNCCC[C@H]2CNS[C@H]21
O 0.54 0.42 -0.99
C 0.46 -0.58 -0.30
N 1.35 -1.62 -0.40
C 2.28 -1.65 -1.52
C 3.44 -2.60 -1.20
C 4.12 -3.04 -2.50
N 3.97 -1.98 -3.49
C 2.60 -1.90 -3.99
C 2.44 -0.55 -4.66
F 3.37 -0.42 -5.64
F 1.22 -0.48 -5.26
C 1.62 -2.06 -2.83
N -0.53 -0.77 0.64
C -1.30 0.38 1.08
C -2.68 -0.15 1.48
N -3.47 0.73 2.32
C -4.09 1.88 1.66
C -3.09 2.82 1.00
C -1.95 3.39 1.86
C -1.06 2.48 2.73
C -1.64 2.18 4.14
N -1.45 0.77 4.51
S -0.10 0.20 3.62
C -0.50 1.17 2.12
H 1.04 -2.51 -0.05
H 2.66 -0.64 -1.62
H 4.14 -2.10 -0.54
H 3.06 -3.48 -0.68
H 5.18 -3.21 -2.33
H 3.70 -3.99 -2.85
H 4.61 -2.10 -4.26
H 2.39 -2.65 -4.76
H 2.54 0.29 -3.97
H 0.73 -1.45 -3.01
H 1.29 -3.10 -2.75
H -0.29 -1.40 1.39
H -1.38 1.01 0.19
H -2.53 -1.07 2.05
H -3.20 -0.44 0.55
H -4.21 0.19 2.74
H -4.65 2.43 2.43
H -4.81 1.57 0.89
H -2.69 2.34 0.11
H -3.66 3.67 0.63
H -2.37 4.14 2.53
H -1.31 3.94 1.17
H -0.16 3.08 2.91
H -2.70 2.40 4.19
H -1.12 2.80 4.87
H -2.26 0.28 4.15
H 0.45 1.39 1.64